Calculated proton affinities (gas phase, 298.15 K, ±2 kJ/mol):

**NC(=O)CC(=O)OCCCl**

ion formed	atom	proton affinity (kJ/mol)
NC(=[OH+])CC(=O)OCCCl	O	901

**NC(=O)CC(=O)OCCl**

ion formed	atom	proton affinity (kJ/mol)
NC(=[OH+])CC(=O)OCCl	O	882

**NC(=O)CC(=O)OCO**

ion formed	atom	proton affinity (kJ/mol)
NC(=[OH+])CC(=O)OCO	O	890

**NC(=O)CC(=O)OCS**

ion formed	atom	proton affinity (kJ/mol)
NC(=[OH+])CC(=O)OCS	O	892
NC(=O)CC(=O)OC[SH2+]	S	781

**NC(=O)CC(=O)OC[SiH3]**

ion formed	atom	proton affinity (kJ/mol)
NC(=[OH+])CC(=O)OC[SiH3]	O	900

**NC(=O)CC(=O)OCc1ccccc1**

ion formed	atom	proton affinity (kJ/mol)
NC(=[OH+])CC(=O)OCc1ccccc1	O	910

**NC(=O)COC(=O)CBr**

ion formed	atom	proton affinity (kJ/mol)
NC(=[OH+])COC(=O)CBr	O	867

**NC(=O)COC(=O)CC(=O)O**

ion formed	atom	proton affinity (kJ/mol)
NC(=[OH+])COC(=O)CC(=O)O	O	902
NC(=O)COC(=[OH+])CC(=O)O	O	861

**NC(=O)COC(=O)CC(N)=O**

ion formed	atom	proton affinity (kJ/mol)
NC(=O)CC(=O)OCC(N)=[OH+]	O	930
NC(=O)COC(=O)CC(N)=[OH+]	O	930

**NC(=O)COC(=O)CC1CC1**

ion formed	atom	proton affinity (kJ/mol)
NC(=[OH+])COC(=O)CC1CC1	O	890

**NC(=O)COC(=O)CCc1ccccc1**

ion formed	atom	proton affinity (kJ/mol)
NC(=[OH+])COC(=O)CCc1ccccc1	O	898

**NC(=O)COC(=O)CON=O**

ion formed	atom	proton affinity (kJ/mol)
NC(=[OH+])COC(=O)CON=O	O	867